Enthalpies of homolysis of N#Cc1ccc(CC(=O)CC=O)cc1, calculated (gas phase, 298.15 K, ±0.03 eV)

bond	radicals formed	enthalpy of homolysis (eV)
C-C	[C]#N + O=CCC(=O)Cc1cc[c]cc1	5.790
C-H	N#Cc1[c]cc(CC(=O)CC=O)cc1 + hydrogen atom ([H])	4.965
C-H	N#Cc1c[c]c(CC(=O)CC=O)cc1 + hydrogen atom ([H])	4.943
C-C	N#Cc1cc[c]cc1 + [CH2]C(=O)CC=O	4.225
C-H	N#Cc1ccc(CC(=O)[CH]C=O)cc1 + hydrogen atom ([H])	3.934
C-H	N#Cc1ccc(CC(=O)C[C]=O)cc1 + hydrogen atom ([H])	3.877
C-H	N#Cc1ccc([CH]C(=O)CC=O)cc1 + hydrogen atom ([H])	3.661
C-C	[CH2]C(=O)Cc1ccc(C#N)cc1 + formyl radical ([CH]=O)	3.327
C-C	N#Cc1ccc(C[C]=O)cc1 + [CH2]C=O	3.310
C-C	[CH2]c1ccc(C#N)cc1 + O=[C]CC=O	3.105